Conformers, computed (gas phase, atoms numbered as in the SMILES, hydrogens last, machine-learned potential, ±0.4 kJ/mol)

C=C[C@H](OC(=O)CCO)[S@](C)=O:

conformer,shape,ΔE (kJ/mol)
1,C1-C2-C3-O4 -131°; C2-C3-O4-C5 147°; C3-O4-C5-O6 -10°; O4-C5-C7-C8 -40°; C5-C7-C8-O9 -52°; hydrogen bond O9-H···O12 1.91 Å,0.0
2,C1-C2-C3-O4 -138°; C2-C3-O4-C5 151°; C3-O4-C5-O6 -15°; O4-C5-C7-C8 -179°; C5-C7-C8-O9 -63°; hydrogen bond O9-H···O6 2.20 Å,8.6
3,C1-C2-C3-O4 10°; C2-C3-O4-C5 136°; C3-O4-C5-O6 -11°; O4-C5-C7-C8 -180°; C5-C7-C8-O9 -63°; hydrogen bond O9-H···O6 2.21 Å,11.8

C=C[C@H](OC(=O)CCOC)C(=C)C:

conformer,shape,ΔE (kJ/mol)
1,C1-C2-C3-O4 -2°; C2-C3-O4-C5 149°; C3-O4-C5-O6 -3°; O4-C5-C7-C8 147°; C5-C7-C8-O9 -70°,0.0
2,C1-C2-C3-O4 -117°; C2-C3-O4-C5 87°; C3-O4-C5-O6 3°; O4-C5-C7-C8 -175°; C5-C7-C8-O9 180°,1.1
3,C1-C2-C3-O4 -116°; C2-C3-O4-C5 85°; C3-O4-C5-O6 5°; O4-C5-C7-C8 49°; C5-C7-C8-O9 59°,2.6
4,C1-C2-C3-O4 138°; C2-C3-O4-C5 85°; C3-O4-C5-O6 -4°; O4-C5-C7-C8 -44°; C5-C7-C8-O9 -60°,4.0
5,C1-C2-C3-O4 3°; C2-C3-O4-C5 123°; C3-O4-C5-O6 2°; O4-C5-C7-C8 -176°; C5-C7-C8-O9 -179°,4.1

C=C[C@H](OC(=O)CCOC)SC:

conformer,shape,ΔE (kJ/mol)
1,C1-C2-C3-O4 2°; C2-C3-O4-C5 90°; C3-O4-C5-O6 2°; O4-C5-C7-C8 122°; C5-C7-C8-O9 -64°,0.0
2,C1-C2-C3-O4 -127°; C2-C3-O4-C5 133°; C3-O4-C5-O6 -3°; O4-C5-C7-C8 -135°; C5-C7-C8-O9 65°,1.6
3,C1-C2-C3-O4 -1°; C2-C3-O4-C5 130°; C3-O4-C5-O6 0°; O4-C5-C7-C8 134°; C5-C7-C8-O9 -67°,3.7
4,C1-C2-C3-O4 2°; C2-C3-O4-C5 94°; C3-O4-C5-O6 -1°; O4-C5-C7-C8 57°; C5-C7-C8-O9 49°,4.0
5,C1-C2-C3-O4 7°; C2-C3-O4-C5 94°; C3-O4-C5-O6 -3°; O4-C5-C7-C8 -51°; C5-C7-C8-O9 -58°,5.5